A molecule relaxed and distorted: calculated positions (Å); atoms in the order of the SMILES, hydrogens last

# CN(/C=C\Oc1ccccc1)CC1CC1

0.382 eV higher:
atom	x (Å)	y (Å)	z (Å)
C1	1.399	2.188	2.412
N2	1.195	1.256	1.318
C3	1.358	-0.075	1.647
C4	0.835	-1.194	1.125
O5	-0.168	-1.214	0.173
C6	0.069	-1.927	-0.970
C7	1.330	-2.375	-1.346
C8	1.472	-3.082	-2.539
C9	0.374	-3.334	-3.351
C10	-0.882	-2.869	-2.966
C11	-1.039	-2.169	-1.780
C12	0.177	1.650	0.356
C13	-1.236	1.603	0.876
C14	-1.822	2.811	1.553
C15	-2.277	2.426	0.172
H16	2.301	1.914	2.956
H17	0.561	2.213	3.116
H18	1.537	3.190	2.005
H19	2.063	-0.240	2.452
H20	1.155	-2.161	1.485
H21	2.187	-2.163	-0.725
H22	2.335	-3.389	-2.795
H23	0.494	-3.882	-4.274
H24	-1.743	-3.055	-3.590
H25	-2.005	-1.802	-1.463
H26	0.275	1.014	-0.521
H27	0.408	2.674	0.048
H28	-1.554	0.636	1.238
H29	-2.505	2.655	2.374
H30	-1.196	3.687	1.642
H31	-1.946	3.042	-0.652
H32	-3.265	2.009	0.058

Relaxed:
atom	x (Å)	y (Å)	z (Å)
C1	1.399	2.188	2.412
N2	1.195	1.256	1.318
C3	1.358	-0.075	1.647
C4	0.835	-1.194	1.125
O5	-0.168	-1.214	0.173
C6	0.069	-1.927	-0.970
C7	1.330	-2.375	-1.346
C8	1.472	-3.082	-2.539
C9	0.374	-3.334	-3.351
C10	-0.882	-2.869	-2.966
C11	-1.039	-2.169	-1.780
C12	0.177	1.650	0.356
C13	-1.236	1.603	0.876
C14	-1.822	2.811	1.553
C15	-2.277	2.426	0.172
H16	2.301	1.914	2.956
H17	0.561	2.213	3.116
H18	1.537	3.190	2.005
H19	2.063	-0.240	2.452
H20	1.155	-2.161	1.485
H21	2.187	-2.163	-0.725
H22	2.452	-3.430	-2.831
H23	0.494	-3.882	-4.274
H24	-1.743	-3.055	-3.590
H25	-2.005	-1.802	-1.463
H26	0.275	1.014	-0.521
H27	0.408	2.674	0.048
H28	-1.554	0.636	1.238
H29	-2.505	2.655	2.374
H30	-1.196	3.687	1.642
H31	-1.946	3.042	-0.652
H32	-3.265	2.009	0.058